Vibrations of C[C@@H]1[C@@H]([C@@H](O)c2cnon2)[C@]1(C=O)S(N)(=O)=O, C8H11N3O5S, calculated (isolated molecules, harmonic)

Frequencies (harmonic, cm-1): 39, 54, 70, 88, 109, 134, 169, 176, 204, 206, 231, 234, 236, 272, 291, 344, 363, 379, 396, 435, 473, 490, 544, 595, 632, 640, 678, 684, 728, 742, 772, 842, 866, 889, 890, 899, 918, 949, 1000, 1015, 1033, 1055, 1080, 1097, 1109, 1126, 1155, 1176, 1188, 1197, 1228, 1293, 1313, 1320, 1358, 1392, 1426, 1435, 1444, 1462, 1479, 1489, 1510, 1514, 1582, 1603, 1742, 3036, 3052, 3053, 3124, 3145, 3160, 3166, 3284, 3490, 3619, 3625
Zero-point energy: 130.4 kcal/mol
Entropy at 298.15 K (vibrations below 60 cm^-1 counted as 60): 534.4 J/(mol K)
Rotational constants (GHz): 0.700, 0.360, 0.299